## Bird cut from table salt, Na21Cl21, computed

Root-mean-square spreads of the atoms along three axes (Å): as cut 6.0 × 3.2 × 1.4, relaxed 5.2 × 2.2 × 2.0

Energy released: 12.5 eV, ±2%